**Geometry, calculated (isolated molecules, Å, at the energy minimum)**

16
C8H5FN2
N 1.8775 0.6405 -0.5964
C 0.7065 0.4171 0.0675
H -2.6108 -0.1983 1.9836
C -1.4927 -0.6484 0.2274
C -1.6931 -0.0371 1.4374
H -0.8711 1.2799 2.9369
H 1.2503 1.6796 1.7175
C -0.6974 0.8081 1.9802
F 3.1215 0.2264 -2.3899
C 0.4809 1.0374 1.3154
C 1.9948 0.0252 -1.7281
H -0.6975 -1.6814 -2.1970
C 0.0159 -1.0175 -1.7217
N 1.1436 -0.8042 -2.3583
C -0.2854 -0.4279 -0.4737
H -2.2431 -1.2994 -0.2007
SMILES: Fc1ncc2ccccc2n1

19
C7H8FN3
N 0.8080 -2.3171 -1.4238
N -0.0666 0.4863 1.5562
C 0.2591 -1.1567 -1.6645
C -0.7137 1.1407 -1.1466
H 1.0854 -1.9253 1.9120
C 0.2512 -0.4346 0.5825
C 1.0927 -2.5582 -0.1326
H -1.5157 0.9569 -1.8590
H 0.4321 0.3902 2.4247
H 0.5696 2.3544 0.7853
N -1.2646 1.8604 0.0011
H 1.5471 -3.5166 0.0777
H -0.7697 2.3989 1.9467
F -0.0296 -0.9030 -2.9491
C -0.3458 1.8493 1.1097
H -2.1277 1.4179 0.2910
C -0.0586 -0.1604 -0.7525
C 0.8392 -1.6707 0.8906
H 0.0076 1.7877 -1.6496
SMILES: Fc1nccc2c1CNCN2